Bond lengths and angles, computed (gas phase, atoms numbered as in the SMILES, hydrogens last)

**NS(=O)(=O)[C@H]1CSC[C@H]2CC[C@@H]21**

| bond | length (Å) |
| --- | --- |
| N1-S2 | 1.648 |
| S2=O3 | 1.429 |
| S2=O4 | 1.431 |
| S2-C5 | 1.779 |
| C5-C6 | 1.531 |
| C6-S7 | 1.818 |
| S7-C8 | 1.823 |
| C8-C9 | 1.506 |
| C9-C10 | 1.545 |
| C10-C11 | 1.557 |
| C11-C12 | 1.539 |
| C12-C5 | 1.513 |
| C12-C9 | 1.530 |

| angle | value (degrees) |
| --- | --- |
| N1-S2-O3 | 107.9 |
| N1-S2-O4 | 107.4 |
| N1-S2-C5 | 103.3 |
| O3-S2-O4 | 121.4 |
| O3-S2-C5 | 107.3 |
| O4-S2-C5 | 108.2 |
| S2-C5-C6 | 111.3 |
| S2-C5-C12 | 109.9 |
| C6-C5-C12 | 107.3 |
| C5-C6-S7 | 114.0 |
| C6-S7-C8 | 101.5 |
| S7-C8-C9 | 107.1 |
| C8-C9-C10 | 128.6 |
| C8-C9-C12 | 113.9 |

**NS(=O)(=O)[C@H]1CSC[C@@H]2CC[C@H]21**

| bond | length (Å) |
| --- | --- |
| N1-S2 | 1.649 |
| S2=O3 | 1.433 |
| S2=O4 | 1.429 |
| S2-C5 | 1.779 |
| C5-C6 | 1.537 |
| C6-S7 | 1.815 |
| S7-C8 | 1.837 |
| C8-C9 | 1.511 |
| C9-C10 | 1.546 |
| C10-C11 | 1.552 |
| C11-C12 | 1.547 |
| C12-C5 | 1.529 |
| C12-C9 | 1.530 |

| angle | value (degrees) |
| --- | --- |
| N1-S2-O3 | 107.2 |
| N1-S2-O4 | 107.8 |
| N1-S2-C5 | 102.8 |
| O3-S2-O4 | 121.3 |
| O3-S2-C5 | 108.4 |
| O4-S2-C5 | 107.8 |
| S2-C5-C6 | 110.5 |
| S2-C5-C12 | 111.1 |
| C6-C5-C12 | 109.0 |
| C5-C6-S7 | 112.8 |
| C6-S7-C8 | 100.8 |
| S7-C8-C9 | 108.8 |
| C8-C9-C10 | 125.0 |
| C8-C9-C12 | 114.4 |